Bond dissociation enthalpies, calculated (gas phase, 298.15 K, from a machine-learned potential, ±0.5 kcal/mol)

**NCC1CCCC1F**

{"bond": "C-C", "radicals_formed": "[CH2]N + FC1[CH]CCC1", "bond_dissociation_enthalpy_kcal_per_mol": 79.8}
{"bond": "C-N", "radicals_formed": "[NH2] + [CH2]C1CCCC1F", "bond_dissociation_enthalpy_kcal_per_mol": 85.8}
{"bond": "C-H", "radicals_formed": "N[CH]C1CCCC1F + [H]", "bond_dissociation_enthalpy_kcal_per_mol": 91.9}
{"bond": "C-H", "radicals_formed": "NC[C]1CCCC1F + [H]", "bond_dissociation_enthalpy_kcal_per_mol": 95.7}
{"bond": "C-H", "radicals_formed": "NCC1C[CH]CC1F + [H]", "bond_dissociation_enthalpy_kcal_per_mol": 96.6}
{"bond": "C-H", "radicals_formed": "NCC1[CH]CCC1F + [H]", "bond_dissociation_enthalpy_kcal_per_mol": 96.8}
{"bond": "C-H", "radicals_formed": "NCC1CC[CH]C1F + [H]", "bond_dissociation_enthalpy_kcal_per_mol": 97.1}
{"bond": "C-H", "radicals_formed": "NCC1CCC[C]1F + [H]", "bond_dissociation_enthalpy_kcal_per_mol": 98.6}
{"bond": "N-H", "radicals_formed": "[NH]CC1CCCC1F + [H]", "bond_dissociation_enthalpy_kcal_per_mol": 100.2}
{"bond": "C-F", "radicals_formed": "NCC1[CH]CCC1 + [F]", "bond_dissociation_enthalpy_kcal_per_mol": 113.1}

**NCC1CCCC1N**

{"bond": "C-C", "radicals_formed": "[CH2]N + NC1[CH]CCC1", "bond_dissociation_enthalpy_kcal_per_mol": 80.7}
{"bond": "C-N", "radicals_formed": "NCC1[CH]CCC1 + [NH2]", "bond_dissociation_enthalpy_kcal_per_mol": 85.1}
{"bond": "C-N", "radicals_formed": "[NH2] + [CH2]C1CCCC1N", "bond_dissociation_enthalpy_kcal_per_mol": 86.1}
{"bond": "C-H", "radicals_formed": "NCC1CCC[C]1N + [H]", "bond_dissociation_enthalpy_kcal_per_mol": 88.9}
{"bond": "C-H", "radicals_formed": "N[CH]C1CCCC1N + [H]", "bond_dissociation_enthalpy_kcal_per_mol": 90.9}
{"bond": "C-H", "radicals_formed": "NCC1C[CH]CC1N + [H]", "bond_dissociation_enthalpy_kcal_per_mol": 96.3}
{"bond": "C-H", "radicals_formed": "NC[C]1CCCC1N + [H]", "bond_dissociation_enthalpy_kcal_per_mol": 96.5}
{"bond": "C-H", "radicals_formed": "NCC1[CH]CCC1N + [H]", "bond_dissociation_enthalpy_kcal_per_mol": 96.8}
{"bond": "C-H", "radicals_formed": "NCC1CC[CH]C1N + [H]", "bond_dissociation_enthalpy_kcal_per_mol": 97.0}
{"bond": "N-H", "radicals_formed": "[NH]CC1CCCC1N + [H]", "bond_dissociation_enthalpy_kcal_per_mol": 99.9}
{"bond": "N-H", "radicals_formed": "[NH]C1CCCC1CN + [H]", "bond_dissociation_enthalpy_kcal_per_mol": 100.5}

**NCC1CCCC1O**

{"bond": "C-C", "radicals_formed": "[CH2]N + OC1[CH]CCC1", "bond_dissociation_enthalpy_kcal_per_mol": 82.2}
{"bond": "C-N", "radicals_formed": "[NH2] + [CH2]C1CCCC1O", "bond_dissociation_enthalpy_kcal_per_mol": 87.9}
{"bond": "C-H", "radicals_formed": "NCC1CCC[C]1O + [H]", "bond_dissociation_enthalpy_kcal_per_mol": 91.2}
{"bond": "C-H", "radicals_formed": "N[CH]C1CCCC1O + [H]", "bond_dissociation_enthalpy_kcal_per_mol": 92.7}
{"bond": "C-O", "radicals_formed": "NCC1[CH]CCC1 + [OH]", "bond_dissociation_enthalpy_kcal_per_mol": 96.0}
{"bond": "C-H", "radicals_formed": "NC[C]1CCCC1O + [H]", "bond_dissociation_enthalpy_kcal_per_mol": 96.2}
{"bond": "C-H", "radicals_formed": "NCC1C[CH]CC1O + [H]", "bond_dissociation_enthalpy_kcal_per_mol": 96.3}
{"bond": "C-H", "radicals_formed": "NCC1[CH]CCC1O + [H]", "bond_dissociation_enthalpy_kcal_per_mol": 96.6}
{"bond": "C-H", "radicals_formed": "NCC1CC[CH]C1O + [H]", "bond_dissociation_enthalpy_kcal_per_mol": 97.6}
{"bond": "N-H", "radicals_formed": "[NH]CC1CCCC1O + [H]", "bond_dissociation_enthalpy_kcal_per_mol": 100.3}
{"bond": "O-H", "radicals_formed": "NCC1CCCC1[O] + [H]", "bond_dissociation_enthalpy_kcal_per_mol": 106.9}